**Tautomers (calculated, gas phase, 298.15 K, ±0.02 eV)**

tautomer A                       tautomer B                       ΔH (A to B) (eV)  ΔG (A to B) (eV)
NC(N=C(O)c1ccccc1)C(F)(F)F       NC(NC(=O)c1ccccc1)C(F)(F)F       -0.353            -0.384
C=CC=C1C=CNC=N1                  C=CCc1ccncn1                     -0.523            -0.519
C=CC=C1C=CN=CN1                  C=CCc1ccncn1                     -0.492            -0.498
CC=Cc1ccncn1                     C=CCc1ccncn1                     0.237             0.233
N=C1C=CC(=C(O)CCC=O)C=C1         Nc1ccc(C(=O)CCC=O)cc1            -1.137            -1.173
N=C1C=CC(C(=O)CC=CO)C=C1         Nc1ccc(C(=O)CCC=O)cc1            -1.572            -1.599
Nc1ccc(C(O)=CC=CO)cc1            Nc1ccc(C(=O)CCC=O)cc1            -0.669            -0.690
N=C1C=CC(=C(O)C=CC=O)CC1         Nc1ccc(C(=O)CCC=O)cc1            -1.458            -1.493
CSC1CC(N=C(C)O)OC1=O             CSC1CC(NC(C)=O)OC1=O             -0.489            -0.522
CSC1=C(O)OC(N=C(C)O)C1           CSC1CC(NC(C)=O)OC1=O             -1.473            -1.500
C=C(O)NC1CC(SC)=C(O)O1           CSC1CC(NC(C)=O)OC1=O             -1.983            -1.993
CSC1=C(O)OC(NC(C)=O)C1           CSC1CC(NC(C)=O)OC1=O             -0.938            -0.914
O=C(O)c1cccc(N=C(O)CC(F)(F)F)c1  O=C(CC(F)(F)F)Nc1cccc(C(=O)O)c1  -0.512            -0.514
O=C(O)c1cccc(NC(O)=CC(F)(F)F)c1  O=C(CC(F)(F)F)Nc1cccc(C(=O)O)c1  -0.883            -0.888
OC(=NC1CC1Sc1ccsc1)c1ccnnc1      O=C(NC1CC1Sc1ccsc1)c1ccnnc1      -0.521            -0.510
C=CCC=C(O)CC(C)C                 C=CCCC(=O)CC(C)C                 -0.414            -0.439
C=CCCC(O)=CC(C)C                 C=CCCC(=O)CC(C)C                 -0.481            -0.488
NC(O)=C1CCC=CC1C(F)F             NC(=O)C1CCC=CC1C(F)F             -1.007            -1.042
N=C(O)C1CCC=CC1C(F)F             NC(=O)C1CCC=CC1C(F)F             -0.533            -0.563